Bonds broken and formed, calculated (gas phase, 298.15 K, bond dissociation enthalpies in kJ/mol, from a machine-learned potential, ±2 kJ/mol)

CCCOC(=O)NCOC + S -> CS + CCOC(=O)NCOC; broken C-C in CCCOC(=O)NCOC 379.4, S-H in S 380.5; formed C-S in CS 311.1, C-H in CCOC(=O)NCOC 430.4; ΔH 759.9 - 741.5 = 18.4 kJ/mol

CCCOC(=O)NCc1ccccc1 + F -> O=C(NCc1ccccc1)OCF + CC; broken C-C in CCCOC(=O)NCc1ccccc1 372.6, F-H in F 570.3; formed C-F in O=C(NCc1ccccc1)OCF 484.5, C-H in CC 422.8; ΔH 942.9 - 907.3 = 35.6 kJ/mol